## Heats of reaction, computed (gas phase, 298.15 K, machine-learned potential, ±3 kJ/mol)

reaction: heat of reaction (kJ/mol), Gibbs energy of reaction (kJ/mol)
CSc1cccc(C(C)C)c1 + nitric acid (O[N+](=O)[O-]) → CSc1cc(C(C)C)ccc1[N+](=O)[O-] + water (O): -107.4, -102.1
CSc1cccc(C(C)C)c1 + hydrogen peroxide (OO) → CC(C)c1cccc(S(C)=O)c1 + water (O): -213.9, -208.2
CSc1cccc(C(C)C)c1 + chlorine (ClCl) → CSc1cccc(C(C)CCl)c1 + hydrogen chloride (Cl): -120.1, -117.7
CSc1cccc(C(C)C)c1 + chlorine (ClCl) → CSc1ccc(Cl)c(C(C)C)c1 + hydrogen chloride (Cl): -116.9, -116.3
CSc1cccc(C(C)C)c1 + nitric acid (O[N+](=O)[O-]) → CSc1ccc([N+](=O)[O-])c(C(C)C)c1 + water (O): -117.7, -110.5
CSc1cccc(C(C)C)c1 + chlorine (ClCl) → CSc1cc(C(C)C)ccc1Cl + hydrogen chloride (Cl): -116.6, -115.2
CSc1cccc(C(C)C)c1 + methane (C) → propane (CCC) + CSc1cccc(C)c1: 20.1, 7.8
CSc1cccc(C(C)C)c1 + chlorine (ClCl) → CSc1cccc(C(C)(C)Cl)c1 + hydrogen chloride (Cl): -126.6, -123.1
CN(C)CC=CCC(N)=O + methane (C) → C=CCC(N)=O + CCN(C)C: 36.0, 21.3
CN(C)CC=CCC(N)=O + bromine (BrBr) → CN(C)CC(Br)C(Br)CC(N)=O: -106.9, -62.2
CN(C)CC=CCC(N)=O + hydrogen ([H][H]) → CN(C)CCCCC(N)=O: -114.4, -76.8
CN(C)CC=CCC(N)=O + water (O) → CN(C)CCC(O)CC(N)=O: -59.1, -10.4
CN(C)CC=CCC(N)=O + methane (C) → C=CCN(C)C + CCC(N)=O: 30.4, 13.2
CN(C)CC=CCC(N)=O + water (O) → CN(C)CC(O)CCC(N)=O: -51.3, -4.2
CN(C)CC=CCC(N)=O + hydrogen chloride (Cl) → CN(C)CCC(Cl)CC(N)=O: -59.9, -15.3
CN(C)CC=CCC(N)=O + chlorine (ClCl) → CN(CCl)CC=CCC(N)=O + hydrogen chloride (Cl): -143.6, -142.4